Calculated geometry (gas phase, Å, at the energy minimum):

**CC[C@@H](CB(O)O)C(=O)O, C5H11BO4**

Rotational constants (GHz): 1.514, 0.969, 0.668

21
CC[C@@H](CB(O)O)C(=O)O C5H11BO4
C 2.0214 -0.4150 -1.6115
C 1.7079 0.3021 -0.3060
C 0.2039 0.4605 -0.0741
C -0.4905 -0.8700 0.2818
B -2.0718 -0.9300 0.1719
O -2.6188 -2.1747 0.0451
O -2.9055 0.1400 0.1850
C -0.1133 1.4604 1.0062
O -1.1449 2.0930 1.0787
O 0.8414 1.5734 1.9405
H 3.0975 -0.4917 -1.7568
H 1.6154 -1.4250 -1.6319
H 1.6080 0.1291 -2.4612
H 2.1751 1.2880 -0.3212
H 2.1443 -0.2348 0.5371
H -0.2538 0.8647 -0.9806
H -0.1902 -1.1689 1.2918
H -0.0976 -1.6511 -0.3705
H -3.5769 -2.1275 0.0140
H -2.4582 0.9784 0.3653
H 0.5068 2.1990 2.5964

**CC[C@@H](CCCl)C(=O)O, C6H11ClO2**

Rotational constants (GHz): 1.901, 0.812, 0.710

20
CC[C@@H](CCCl)C(=O)O C6H11ClO2
C -0.9545 -0.7743 -1.9107
C -1.4572 -0.2425 -0.5752
C -0.3411 0.2569 0.3566
C 0.6257 -0.8478 0.7602
C 1.5662 -0.4652 1.8841
Cl 0.6730 -0.1318 3.4038
C 0.3944 1.4008 -0.2979
O 1.5474 1.3966 -0.6483
O -0.4059 2.4718 -0.4775
H -0.3105 -1.6430 -1.7823
H -1.7905 -1.0721 -2.5409
H -0.3854 -0.0165 -2.4504
H -2.0035 -1.0239 -0.0449
H -2.1567 0.5753 -0.7450
H -0.8171 0.6633 1.2515
H 1.2436 -1.1255 -0.0951
H 0.0514 -1.7264 1.0582
H 2.1300 0.4315 1.6489
H 2.2544 -1.2729 2.1114
H 0.1365 3.1455 -0.9065

**CC[C@@H](CF)C(=O)O, C5H9FO2**

Rotational constants (GHz): 2.395, 1.649, 1.222

17
CC[C@@H](CF)C(=O)O C5H9FO2
C -1.6601 -1.1266 -0.4394
C -1.1124 0.2603 -0.1360
C 0.4093 0.3476 -0.2855
C 0.8727 1.7642 -0.0305
F 2.2433 1.8534 -0.2229
C 1.0658 -0.5720 0.7164
O 1.0322 -0.4124 1.9087
O 1.6771 -1.6201 0.1358
H -1.4077 -1.4321 -1.4545
H -2.7438 -1.1426 -0.3404
H -1.2530 -1.8716 0.2435
H -1.3765 0.5528 0.8815
H -1.5622 0.9907 -0.8106
H 0.7059 0.0443 -1.2893
H 0.6594 2.0574 0.9963
H 0.3938 2.4523 -0.7257
H 2.0563 -2.1456 0.8524